**Conformers (computed, isolated molecules, atoms numbered as in the SMILES, hydrogens last, from a machine-learned potential, ±0.4 kJ/mol)**

**O=C(O)c1ccnc(C2CCC2)n1**

conformer	shape	energy above the lowest (kJ/mol)
1	O1-C2-O3-H14 -180°; O1-C2-C4-C5 -1°; N7-C8-C9-C10 -47°; hydrogen bond O3-H···N13 1.99 Å	0.0
2	O1-C2-O3-H14 -180°; O1-C2-C4-C5 0°; N7-C8-C9-C10 -134°; hydrogen bond O3-H···N13 1.99 Å	1.0
3	O1-C2-O3-H14 -180°; O1-C2-C4-C5 -1°; N7-C8-C9-C10 -41°; hydrogen bond O3-H···N13 1.98 Å	3.6
4	O1-C2-O3-H14 -180°; O1-C2-C4-C5 0°; N7-C8-C9-C10 -152°; hydrogen bond O3-H···N13 1.98 Å	8.4
5	O1-C2-O3-H14 0°; O1-C2-C4-C5 1°; N7-C8-C9-C10 -129°	14.0

**O=C(O)c1ccnc([SiH3])n1**

conformer	shape	energy above the lowest (kJ/mol)
1	O1-C2-O3-H11 180°; O1-C2-C4-C5 0°; hydrogen bond O3-H···N10 2.00 Å	0.0
2	O1-C2-O3-H11 0°; O1-C2-C4-C5 -1°	14.0
3	O1-C2-O3-H11 0°; O1-C2-C4-C5 180°	19.4

**O=C(O)c1nccc(Br)n1**

conformer	shape	energy above the lowest (kJ/mol)
1	O1-C2-O3-H11 180°; O1-C2-C4-N5 -180°; hydrogen bond O3-H···N5 1.99 Å	0.0
2	O1-C2-O3-H11 0°; O1-C2-C4-N5 -179°	9.1
3	O1-C2-O3-H11 0°; O1-C2-C4-N5 0°	9.1

**O=Cc1ccnc(-c2ccc(F)cc2)n1**

conformer	shape	energy above the lowest (kJ/mol)
1	O1-C2-C3-C4 0°; N6-C7-C8-C9 -180°	0.0
2	O1-C2-C3-C4 180°; N6-C7-C8-C9 0°	15.6